Proton affinities, computed (gas phase, 298.15 K, ±2 kJ/mol)

C=CCOC#N

ion formed: atom; proton affinity (kJ/mol)
C=CCOC#[NH+]: N; 824.2

C#CCC(C=C)OC(C)=N

C#CCC(C=C)OC(C)=[NH2+]: N; 952.4
C#CCC(C=C)[OH+]C(C)=N: O; 805.4

C=CC(C#N)OC(C)=N

C=CC(C#N)OC(C)=[NH2+]: N; 907.9
C=CC(C#N)[OH+]C(C)=N: O; 738.0

C=CC(CC#N)OC(C)=N

C=CC(CC#N)OC(C)=[NH2+]: N; 932.6
C=CC(CC#[NH+])OC(C)=N: N; 819.1
C=CC(CC#N)[OH+]C(C)=N: O; 769.0

C=CC(CC(C)=O)OC(C)=N

C=CC(CC(C)=O)OC(C)=[NH2+]: N; 977.0

C=CC(CCl)OC(C)=N

C=CC(CCl)OC(C)=[NH2+]: N; 942.2
C=CC(CCl)[OH+]C(C)=N: O; 791.1